# Calculated heats of reaction (gas phase, 298.15 K, ±0.4 to 1 kcal/mol)

reaction: type | heat of reaction (kcal/mol) | ΔG (kcal/mol) | log10 K
CC(=O)ON1CCC(N)C1 + ClCl = NC1CCN(OC(=O)CCl)C1 + Cl: chlorination of a saturated carbon | -22.0 | -20.6 | 15.1
C=CCCN(C)C=Cc1cccs1 + O = C=CCCN(C)C(O)Cc1cccs1: addition of water to the C=C bond | -5.4 | 5.5 | -4.0
CC#CCO[N+](=O)[O-] + C = C#CC + CCO[N+](=O)[O-]: exchange of groups with methane | 1.6 | 1.5 | -1.1
C=C(C)CC(=O)C1CCC1 + BrBr = CC(Br)(CBr)CC(=O)C1CCC1: addition of bromine to the C=C bond | -29.2 | -16.7 | 12.2
COC1CCN(CN)CC1 + ClCl = COC1CCN(CN)C(Cl)C1 + Cl: chlorination of a saturated carbon | -36.5 | -36.0 | 26.4
CC(=O)NC1COC(=O)C1 + ClCl = CC(=O)NC1CC(=O)OC1Cl + Cl: chlorination of a saturated carbon | -31.1 | -30.2 | 22.1
CC(C)(C)COC(=O)C(O)CN + C = CC(O)C(=O)OCC(C)(C)C + CN: exchange of groups with methane | 6.2 | 3.6 | -2.6
CC([SiH3])OO + [H][H] = CC(O)[SiH3] + O: reduction of the hydroperoxide with hydrogen | -74.3 | -76.3 | 55.9
Cc1ccc(C=CC=Cc2ccc(F)cc2)cc1 + C = C=Cc1ccc(F)cc1 + CC=Cc1ccc(C)cc1: exchange of groups with methane | 10.6 | 7.2 | -5.3
CC(C)(C)c1cccnc1C(N)=O + ClCl = CC(C)(C)c1c(Cl)ccnc1C(N)=O + Cl: chlorination of the aromatic ring | -21.5 | -21.0 | 15.4
CC(C)c1cccc(NC(=O)CS)c1 + ClCl = CC(C)c1cccc(NC(=O)C(S)Cl)c1 + Cl: chlorination of a saturated carbon | -24.7 | -23.9 | 17.5
CC(=O)c1coc(-c2ccccc2)n1 + CO = COC(C)(O)c1coc(-c2ccccc2)n1: addition of methanol to the carbonyl group | -7.2 | 6.4 | -4.7